Reaction enthalpies from bond strengths, calculated (isolated molecules, 298.15 K, bond dissociation enthalpies in kJ/mol, ±2 kJ/mol)

CC(=O)CCC(O)(O)NC(C)=O + chloromethane (CCl) → methane (C) + CC(=O)NC(O)(O)CC(Cl)C(C)=O: ΔH -2.7 kJ/mol
  broken: H-C in CC(=O)CCC(O)(O)NC(C)=O 385.1, C-Cl in chloromethane (CCl) 349.7
  formed: H-C in methane (C) 438.0, C-Cl in CC(=O)NC(O)(O)CC(Cl)C(C)=O 299.5

CC(=O)NCC(O)(O)CO + hydrogen fluoride (F) → OCC(O)(O)CF + acetamide (CC(N)=O): ΔH 52.9 kJ/mol
  broken: C-N in CC(=O)NCC(O)(O)CO 416.2, F-H in hydrogen fluoride (F) 570.3
  formed: C-F in OCC(O)(O)CF 466.7, N-H in acetamide (CC(N)=O) 466.9

CC(=O)NCC(O)(O)c1ccco1 + hydrogen peroxide (OO) → CC(=O)NCC(O)(O)O + 2-hydroxyfuran (Oc1ccco1): ΔH -267.9 kJ/mol
  broken: C-C in CC(=O)NCC(O)(O)c1ccco1 449.9, O-O in hydrogen peroxide (OO) 209.5
  formed: C-O in CC(=O)NCC(O)(O)O 433.7, C-O in 2-hydroxyfuran (Oc1ccco1) 493.6

CC(=O)OC(C)(O)O + ammonia (N) → CC(=O)OC(C)(N)O + water (O): ΔH 4.8 kJ/mol
  broken: C-O in CC(=O)OC(C)(O)O 433.3, N-H in ammonia (N) 448.6
  formed: C-N in CC(=O)OC(C)(N)O 380.7, O-H in water (O) 496.4

CC(C)(C)C(O)(O)Cc1ccc(F)cc1 + hydrogen chloride (Cl) → Fc1ccc(Cl)cc1 + CC(C)(C)C(C)(O)O: ΔH 37.8 kJ/mol
  broken: C-C in CC(C)(C)C(O)(O)Cc1ccc(F)cc1 441.4, Cl-H in hydrogen chloride (Cl) 431.1
  formed: C-Cl in Fc1ccc(Cl)cc1 405.7, C-H in CC(C)(C)C(C)(O)O 429.0